# Calculated enthalpies of isomers (isolated molecules, 298.15 K)

## C4H8F2O3S (±0.5 kcal/mol)

isomer: ΔH relative to the lowest isomer listed (kcal/mol)
CS(=O)(=O)OCCC(F)F: 0.0
C[S@@](=O)C(O)(O)CC(F)F: 6.1
CS(=O)(=O)COCC(F)F: 18.2

## C12H12N2O5S (±0.3 kcal/mol)

NS(=O)(=O)c1c(/C=N/O)c(O)cc2cc(CO)ccc12: 0.0
NS(=O)(=O)c1c(/C=N\O)c(O)cc2cc(CO)ccc12: 2.4

## C13H11N3O2 (±0.8 kcal/mol)

CC(=O)Nc1cncnc1C(=O)c1ccccc1: 0.0
N#Cc1cc2ncccc2cc1C(=O)OCCN: 5.0
O=C(Nc1cc(/C=N/O)ccn1)c1ccccc1: 28.8
O=C(Oc1cncnn1)[C@@H]1CCc2ccccc21: 30.0
C#Cc1c(C)cc(O)cc1/C=C/c1[nH]nnc1O: 71.7

## C15H23ClN4O3S (±1 kcal/mol)

O=C(O)C[C@@H](c1nnns1)[C@H]1OCC[C@@H](Cl)[C@H]1NC1CCCCC1: 0.0
NC(=O)[C@@]1([C@@H](Cl)Cc2snnc2C[C@H]2CO2)CCC[C@H](NO)CC1: 49.9

## C19H33NOS (±0.3 kcal/mol)

C[C@@H]([C@H]1CO[C@@H]2CCS[C@@H]2C1)N1CCC[C@H]2CCCC[C@@H]2C1: 0.0
C[C@@H]([C@@H]1CO[C@H]2CCS[C@@H]2C1)N1CCC[C@@H]2CCCC[C@@H]2C1: 1.4
C[C@@H]([C@@H]1CO[C@H]2CCS[C@@H]2C1)N1CCC[C@H]2CCCC[C@@H]2C1: 2.8
C[C@@H]([C@@H]1CO[C@@H]2CCS[C@H]2C1)N1CCC[C@@H]2CCCC[C@@H]2C1: 7.1

## C14H19F (±0.2 kcal/mol)

Cc1ccc([C@H]2CC[C@H](CF)CC2)cc1: 0.0
Cc1ccc([C@H]2CC[C@@H](CF)CC2)cc1: 1.7

## C17H30N4O2 (±0.3 kcal/mol)

C[C@@H](CC(=O)O[C@H]1CCCN[C@@H]1N(C)C)[C@H]1CCCN[C@@H]1C#N: 0.0
C[C@@H](CC(=O)O[C@@H]1CCCN[C@@H]1N(C)C)[C@@H]1CCCN[C@H]1C#N: 1.8
C[C@@H](CC(=O)O[C@@H]1CCCN[C@@H]1N(C)C)[C@H]1CCCN[C@@H]1C#N: 2.5

## C13H24O5 (±0.3 kcal/mol)

C[C@@H]1C[C@H](CCOCCO)C[C@@](CO)(C(=O)O)C1: 0.0
C[C@@H]1C[C@H](CCOCCO)C[C@](CO)(C(=O)O)C1: 1.1
C[C@@H]1C[C@@H](CCOCCO)C[C@](CO)(C(=O)O)C1: 1.4
C[C@@H]1C[C@@H](CCOCCO)C[C@@](CO)(C(=O)O)C1: 4.6